Bonds broken and formed, calculated (gas phase, 298.15 K, bond dissociation enthalpies in kJ/mol, from a machine-learned potential, ±3 kJ/mol)

C=CC=C(C=O)c1ccc([N+](=O)[O-])cc1 + hydrogen sulfide, S -> O=[N+]([O-])c1ccc(S)cc1 + C=CC=CC=O: ΔH 29.8 kJ/mol
  broken: C-C in C=CC=C(C=O)c1ccc([N+](=O)[O-])cc1 493.6, S-H in hydrogen sulfide, S 380.5
  formed: C-S in O=[N+]([O-])c1ccc(S)cc1 369.8, C-H in C=CC=CC=O 474.5